**Geometry, calculated (gas phase, Å, at the energy minimum)**

26
C8H13N3O2
C 0.109 1.326 1.862
C -0.083 -1.483 -2.062
H -1.260 -0.995 2.490
N 0.697 -2.511 -1.381
C -0.100 0.933 -1.099
C 1.156 0.224 1.654
C -1.321 1.107 -0.268
H 1.840 0.451 0.837
N 1.599 0.359 -2.360
H -1.119 -1.549 -1.728
H -2.121 0.502 -0.695
H -1.482 -1.384 0.774
O 0.757 1.964 -1.165
C 0.400 -0.087 -1.843
H -0.064 1.487 2.925
C -1.159 0.750 1.220
N 1.839 1.534 -1.993
H -2.054 1.099 1.735
O 0.441 -0.968 1.306
H -0.081 -1.699 -3.130
H 0.802 -2.251 -0.406
H 1.740 0.043 2.557
C -0.951 -0.737 1.472
H 0.416 2.272 1.420
H 1.629 -2.536 -1.774
H -1.628 2.151 -0.347
SMILES: NCc1nnoc1C[C@@H]1CCOC1